One bond to hydrogen stretched or pressed, calculated positions (Å) and forces (eV/Å, ±0.009). Atoms in the order of the SMILES, hydrogens last

molecule,bond,relaxed length (Å),length (Å),"force on H, away from its neighbour (eV/Å)",energy above the relaxed shape (eV)
CCC/C=C\OS(C)(=O)=O,C3–H16,1.091,1.004,3.692,0.147

# CCC/C=C\OS(C)(=O)=O

22
positions, forces
C -0.797 -1.878 -0.884 -0.026 0.005 0.012
C 0.443 -1.711 -1.750 0.057 -0.068 -0.010
C 1.125 -0.357 -1.550 2.270 -2.532 0.645
C 1.688 -0.204 -0.174 0.077 -0.052 0.046
C 1.370 0.736 0.707 0.014 -0.026 0.003
O 0.460 1.740 0.365 -0.018 -0.002 -0.016
S -0.482 2.308 1.518 -0.009 0.036 -0.005
C -1.710 1.054 1.617 0.008 -0.025 0.004
O -1.054 3.484 0.972 0.010 -0.015 0.010
O 0.246 2.334 2.740 -0.008 -0.007 -0.020
H -1.279 -2.837 -1.062 0.003 0.011 -0.002
H -1.524 -1.092 -1.097 0.005 -0.013 0.003
H -0.544 -1.822 0.175 0.001 0.006 -0.001
H 0.171 -1.814 -2.802 -0.001 0.004 0.000
H 1.155 -2.510 -1.534 -0.014 -0.008 -0.007
H 0.473 0.384 -1.733 -2.409 2.715 -0.673
H 1.937 -0.255 -2.273 0.049 -0.055 0.009
H 2.436 -0.917 0.152 -0.002 0.005 0.002
H 1.794 0.837 1.694 0.001 -0.001 -0.007
H -1.228 0.112 1.865 -0.002 0.008 0.001
H -2.222 0.994 0.662 0.002 0.007 0.002
H -2.395 1.350 2.407 -0.007 0.002 0.000